Proton affinities (computed, gas phase, 298.15 K, ±0.02 eV)

O=S(=O)(O)CB(O)O:

| ion formed | atom | proton affinity (eV) |
| --- | --- | --- |
| O=S(O)(=[OH+])CB(O)O | O | 8.189 |
| O=S(=O)([OH2+])CB(O)O | O | 7.577 |

O=S(=O)(O)CBr:

| ion formed | atom | proton affinity (eV) |
| --- | --- | --- |
| O=S(O)(=[OH+])CBr | O | 7.670 |
| O=S(=O)([OH2+])CBr | O | 7.025 |

O=S(=O)(O)CC(F)(F)F:

| ion formed | atom | proton affinity (eV) |
| --- | --- | --- |
| O=S(O)(=[OH+])CC(F)(F)F | O | 7.498 |
| O=S(=O)([OH2+])CC(F)(F)F | O | 6.884 |

O=S(=O)(O)CC1CC1:

| ion formed | atom | proton affinity (eV) |
| --- | --- | --- |
| O=S(O)(=[OH+])CC1CC1 | O | 8.102 |
| O=S(=O)([OH2+])CC1CC1 | O | 7.509 |

O=S(=O)(O)CC1CCC1:

| ion formed | atom | proton affinity (eV) |
| --- | --- | --- |
| O=S(O)(=[OH+])CC1CCC1 | O | 8.134 |
| O=S(=O)([OH2+])CC1CCC1 | O | 7.549 |

O=S(=O)(O)CCCO:

| ion formed | atom | proton affinity (eV) |
| --- | --- | --- |
| O=S(=O)(O)CCC[OH2+] | O | 8.529 |

O=S(=O)(O)CCCl:

| ion formed | atom | proton affinity (eV) |
| --- | --- | --- |
| O=S(O)(=[OH+])CCCl | O | 7.918 |
| O=S(=O)([OH2+])CCCl | O | 7.307 |

O=S(=O)(O)CCO:

| ion formed | atom | proton affinity (eV) |
| --- | --- | --- |
| O=S(O)(=[OH+])CCO | O | 8.242 |
| O=S(=O)(O)CC[OH2+] | O | 8.208 |